# Geometry and vibrations of C=CO[C@@H](/C=C\S)C(C)=O, C7H10O2S (computed, gas phase, Å, at the energy minimum)

20
C7H10O2S
C -0.1716 0.5056 -0.0344
H -1.3287 -0.0734 2.9798
H 2.2019 -0.7183 0.7188
H 1.3606 2.0217 0.3718
H -0.3636 0.4537 -2.7201
C -2.0798 -1.0798 1.2768
C 0.4417 -0.8222 -0.4882
H -2.0556 -1.2545 0.2126
S -0.0230 1.6941 -3.0997
O 0.1228 -1.2844 -1.5635
H 1.9384 -2.2800 -0.1131
O -0.3175 0.5727 1.3739
H 0.9688 -1.8206 1.3090
C 0.7417 1.6270 -0.4229
H 1.4928 2.9977 -1.8099
H -1.1433 0.6097 -0.5273
C 0.8298 2.1590 -1.6466
C 1.4626 -1.4558 0.4084
C -1.2812 -0.2212 1.9109
H -2.7966 -1.6311 1.8637

Vibrational wavenumbers, cm⁻¹: 53, 90, 108, 126, 134, 161, 188, 227, 281, 342, 355, 424, 498, 527, 578, 588, 646, 694, 718, 753, 821, 854, 953, 965, 993, 996, 1013, 1035, 1074, 1111, 1226, 1236, 1269, 1291, 1337, 1359, 1392, 1398, 1451, 1468, 1480, 1653, 1680, 1761, 2664, 3030, 3051, 3124, 3169, 3177, 3178, 3196, 3212, 3272
Zero-point energy: 97.8 kcal/mol
Entropy at 298.15 K (vibrations below 60 cm^-1 counted as 60): 439.1 J/(mol K)
Rotational constants (GHz): 1.779, 0.714, 0.665